Computed positions (nm) and forces (kJ/mol/nm, ±9), distorted molecules. Atoms in the order of the SMILES, hydrogens last

## C=CCC(=O)SCCOC

Energy above the relaxed shape: 42.0 kJ/mol

atom,x (nm),y (nm),z (nm),Fx (kJ/mol/nm),Fy (kJ/mol/nm),Fz (kJ/mol/nm)
C1,0.1040,0.1726,0.3168,621,2209,550
C2,0.1216,0.0484,0.2806,454,-957,-515
C3,0.0084,-0.0473,0.2674,2607,-2220,-173
C4,0.0049,-0.1065,0.1290,1558,-831,-1629
O5,0.1006,-0.1660,0.0762,-1576,943,1225
S6,-0.1437,-0.0746,0.0401,-235,149,596
C7,-0.1061,-0.1565,-0.1141,-430,-11,-400
C8,-0.0304,-0.0634,-0.2080,1377,-2728,-259
O9,-0.1121,0.0352,-0.2459,-1075,2908,-1055
C10,-0.0439,0.1344,-0.3265,-2144,-1621,-1350
H11,0.0075,0.2143,0.3411,-219,-125,-18
H12,0.1874,0.2448,0.3257,-475,-648,-99
H13,0.2212,0.0112,0.2556,-351,38,74
H14,0.0295,-0.1336,0.3346,-246,387,-306
H15,-0.0821,-0.0077,0.2923,-2325,1208,674
H16,-0.0500,-0.2465,-0.0881,-23,115,-251
H17,-0.2047,-0.1817,-0.1588,656,39,251
H18,0.0023,-0.1234,-0.2983,-88,314,699
H19,0.0595,-0.0280,-0.1584,299,119,167
H20,0.0365,0.1769,-0.2765,1432,717,1045
H21,-0.0097,0.0858,-0.4202,46,192,440
H22,-0.1171,0.2102,-0.3561,140,-197,334

## C=C[C@@H](N/C=C/C(=O)OC)c1ccc(F)cc1

Energy above the relaxed shape: 101.7 kJ/mol

atom,x (nm),y (nm),z (nm),Fx (kJ/mol/nm),Fy (kJ/mol/nm),Fz (kJ/mol/nm)
C1,-0.0500,-0.1831,0.1985,30,-2,7
C2,-0.1299,-0.1031,0.1286,-30,14,-12
C3,-0.0888,-0.0241,0.0070,-78,49,54
N4,0.0532,-0.0340,-0.0222,382,-8,-143
C5,0.1461,0.0427,0.0410,3515,-192,-1750
C6,0.1257,0.1173,0.1515,401,1,-167
C7,0.2317,0.1972,0.2118,66,-19,-58
O8,0.2167,0.2690,0.3080,-23,31,53
O9,0.3513,0.1841,0.1494,36,64,71
C10,0.4558,0.2628,0.2066,-62,12,46
C11,-0.1672,-0.0663,-0.1154,6,-2,-14
C12,-0.1836,-0.2013,-0.1463,10,1,8
C13,-0.2514,-0.2403,-0.2612,1,-9,-2
C14,-0.3031,-0.1420,-0.3438,-8,-8,-12
F15,-0.3697,-0.1790,-0.4543,15,7,17
C16,-0.2891,-0.0073,-0.3163,9,5,23
C17,-0.2201,0.0298,-0.2013,-21,-1,-30
H18,0.0540,-0.1955,0.1718,5,2,-1
H19,-0.0870,-0.2364,0.2848,-2,-12,12
H20,-0.2337,-0.0906,0.1575,3,3,-4
H21,-0.1120,0.0813,0.0264,-2,-5,2
H22,0.0772,-0.0684,-0.1133,-8,3,27
H23,0.2740,0.0395,-0.0172,-4252,107,1942
H24,0.0307,0.1213,0.2024,-33,-38,-35
H25,0.5451,0.2378,0.1506,30,-3,-19
H26,0.4331,0.3688,0.1971,7,-13,5
H27,0.4684,0.2389,0.3120,8,2,-23
H28,-0.1439,-0.2763,-0.0793,-4,-1,-3
H29,-0.2651,-0.3443,-0.2866,-1,9,6
H30,-0.3315,0.0659,-0.3834,1,6,-2
H31,-0.2077,0.1348,-0.1783,1,-4,1